# Reaction enthalpies from bond strengths (computed, gas phase, 298.15 K, bond dissociation enthalpies in kJ/mol, machine-learned potential, ±3 kJ/mol)

C[Si](C)(C)C(N)(C#N)CCO + methane, C -> CCCC(N)(C#N)[Si](C)(C)C + water, O; broken C-O in C[Si](C)(C)C(N)(C#N)CCO 393.3, C-H in methane, C 438.0; formed C-C in CCCC(N)(C#N)[Si](C)(C)C 373.1, O-H in water, O 496.4; ΔH 831.3 - 869.5 = -38.2 kJ/mol

c1ccc(Cc2ccc(-c3ccccc3)[nH]2)cc1 + hydrogen bromide, Br -> Brc1ccc(-c2ccccc2)[nH]1 + toluene, Cc1ccccc1; broken C-C in c1ccc(Cc2ccc(-c3ccccc3)[nH]2)cc1 415.8, Br-H in hydrogen bromide, Br 364.7; formed C-Br in Brc1ccc(-c2ccccc2)[nH]1 364.3, C-H in toluene, Cc1ccccc1 374.7; ΔH 780.5 - 739.0 = 41.5 kJ/mol